Calculated enthalpies of isomers (isolated molecules, 298.15 K):

**C9H8ClF3O (±3 kJ/mol)**

isomer	relative enthalpy (kJ/mol)
O[C@H](Cc1ccc(Cl)cc1)C(F)(F)F	0.0
O[C@H](CCl)c1ccc(C(F)(F)F)cc1	0.9

**C13H19N3 (±1.1 kJ/mol)**

isomer	relative enthalpy (kJ/mol)
C[C@H]([C@@H]1CCNC1)[C@@H]1Cc2ccnnc2C1	0.0
C[C@H]([C@H]1CCNC1)[C@@H]1Cc2ccnnc2C1	0.3
C[C@H]([C@H]1CCNC1)[C@H]1Cc2ccnnc2C1	0.4
C[C@@H]([C@H]1CCNC1)[C@@H]1Cc2ccnnc2C1	2.2

**C8H15BFNO6 (±1.1 kJ/mol)**

isomer	relative enthalpy (kJ/mol)
CO[C@@]1(B(O)O)[C@H](C(=O)NCO)COC[C@H]1F	0.0
CO[C@]1(B(O)O)[C@H](C(=O)NCO)COC[C@H]1F	5.4
CO[C@]1(B(O)O)[C@@H](F)COC[C@H]1C(=O)NCO	16.7
CO[C@]1(B(O)O)[C@H](F)COC[C@@H]1C(=O)NCO	24.8

**C6H7NO4S2 (±2 kJ/mol)**

isomer	relative enthalpy (kJ/mol)
CC(=O)Oc1nc(S(C)(=O)=O)cs1	0.0
CC(=O)Oc1csc(S(C)(=O)=O)n1	2.1
COC(=O)c1nc(S(C)(=O)=O)cs1	7.1
COC(=O)c1csc(S(C)(=O)=O)n1	11.1

**C13H20N4O2S (±1.3 kJ/mol)**

isomer	relative enthalpy (kJ/mol)
OCC/C(=N\[C@H]1NCC[C@H]2CSCC[C@H]21)c1conn1	0.0
OCC/C(=N/[C@H]1NCC[C@H]2CSCC[C@@H]21)c1conn1	4.7
OCC/C(=N/[C@H]1NCC[C@@H]2CSCC[C@@H]21)c1conn1	6.3
OCC/C(=N/[C@H]1NCC[C@@H]2CSCC[C@H]21)c1conn1	36.1

**C15H22N8O (±1.4 kJ/mol)**

isomer	relative enthalpy (kJ/mol)
C=C[C@]1(C#N)CC[C@@H](N(C)c2ncncn2)C[C@@]1(NCN)C(N)=O	0.0
C=C[C@]1(C#N)CC[C@@H](N(C)c2ncncn2)C[C@]1(NCN)C(N)=O	9.9
C=C[C@]1(C#N)CC[C@H](N(C)c2ncncn2)C[C@@]1(NCN)C(N)=O	16.1
C=C[C@]1(C#N)CC[C@H](N(C)c2ncncn2)C[C@]1(NCN)C(N)=O	17.8

**C8H12F4N2S (±1 kJ/mol)**

isomer	relative enthalpy (kJ/mol)
FC(F)(F)[C@]1(F)NCSC[C@H]2CCN[C@@H]21	0.0
FC(F)(F)[C@]1(F)NCSC[C@@H]2CCN[C@H]21	5.0
FC(F)(F)[C@]1(F)NCSC[C@@H]2CCN[C@@H]21	11.1
FC(F)(F)[C@]1(F)NCSC[C@H]2CCN[C@H]21	18.2

**C8H12N4O (±2 kJ/mol)**

isomer	relative enthalpy (kJ/mol)
CC(=O)Nc1ncc(N(C)C)cn1	0.0
CN(c1ncncn1)[C@@H]1C[C@H](O)C1	82.8